# Computed tautomeric equilibria (gas phase, 298.15 K, ±2 kJ/mol)

tautomer A: tautomer B; ΔH (A to B) (kJ/mol); ΔG (A to B) (kJ/mol)
- NC(O)=c1ccc2c(c1)N=C(F)N=2: NC(=O)c1ccc2nc(F)[nH]c2c1; -122; -122
- N=C(O)c1ccc2nc(F)[nH]c2c1: NC(=O)c1ccc2nc(F)[nH]c2c1; -49; -50
- N=C(O)c1ccc2[nH]c(F)nc2c1: NC(=O)c1ccc2nc(F)[nH]c2c1; -50; -51
- NC(=O)c1ccc2[nH]c(F)nc2c1: NC(=O)c1ccc2nc(F)[nH]c2c1; -1; -1
- N=C(O)C1C=CC2=NC(=S)NC2=C1: NC(=O)c1ccc2nc(S)[nH]c2c1; -161; -163
- NC(=O)C1C=CC2=NC(=S)NC2=C1: NC(=O)c1ccc2nc(S)[nH]c2c1; -110; -111
- N=C(O)c1ccc2[nH]c(=S)[nH]c2c1: NC(=O)c1ccc2nc(S)[nH]c2c1; -16; -20
- NC(O)=c1ccc2c(c1)NC(=S)N=2: NC(=O)c1ccc2nc(S)[nH]c2c1; -123; -124